**Geometry and vibrations of C=C(C)NC(=S)NN(C)C, C6H13N3S (computed, gas phase, Å, at the energy minimum)**

Harmonic vibrations (cm^-1): 38, 54, 85, 116, 136, 194, 227, 253, 274, 288, 357, 380, 450, 467, 489, 500, 582, 630, 661, 724, 751, 784, 886, 899, 933, 1030, 1041, 1059, 1073, 1076, 1121, 1190, 1219, 1260, 1285, 1315, 1378, 1416, 1441, 1442, 1464, 1490, 1491, 1496, 1501, 1502, 1517, 1524, 1590, 1711, 2983, 2986, 3030, 3090, 3095, 3100, 3140, 3150, 3154, 3175, 3291, 3500, 3512
Zero-point energy: 122.9 kcal/mol
Entropy at 298.15 K (vibrations below 60 cm^-1 counted as 60): 450.0 J/(mol K)
Rotational constants (GHz): 1.446, 0.775, 0.562

23
C=C(C)NC(=S)NN(C)C C6H13N3S
H -3.2337 -2.5753 -1.2168
N 0.3996 1.4830 -0.6129
H -2.7017 -1.0604 -2.1595
H 3.0434 1.3069 -0.6063
N -0.8157 -0.4003 -0.2564
C 1.4257 2.2411 1.3376
H -1.7569 -1.8138 1.7916
C -0.5200 0.5882 -1.1250
H 2.2790 -0.2978 -0.6724
C -2.6036 -1.7030 -1.3033
H -0.5775 -2.7926 0.9194
H 1.9445 3.0595 0.8232
S -1.1234 0.8541 -2.6445
H 0.8214 2.0589 -1.3334
C -1.7210 -1.4729 -0.3275
H 2.0264 1.9279 2.1890
H 3.0877 0.2360 0.8119
H 0.4615 2.5983 1.6863
C -1.5816 -2.3680 0.8677
N 1.2191 1.0959 0.4626
H -0.2572 -0.3422 0.5864
C 2.4825 0.5582 -0.0329
H -2.2984 -3.1817 0.8153